Calculated conformers of Cc1ccc([C@H]2N[C@H]2Br)cc1 (isolated molecules, atoms numbered as in the SMILES, hydrogens last, from a machine-learned potential, ±0.1 kcal/mol):

conformer: shape | energy above the lowest (kcal/mol)
1: C4-C5-C6-N7 177° | 0.00
2: C4-C5-C6-N7 30° | 1.26